Calculated positions (Å), relaxed molecules. Atoms in the order of the SMILES, hydrogens last

atom x y z
O1 -0.447 -0.279 3.187
C2 -0.113 0.467 2.314
O3 0.942 1.305 2.439
C4 1.115 2.073 1.234
C5 0.432 1.259 0.137
C6 1.343 0.198 -0.420
C7 1.087 -0.350 -1.790
C8 2.267 0.554 -1.550
C9 -0.740 0.667 0.941
C10 -1.373 -0.549 0.384
C11 -1.417 -1.854 0.748
C12 -2.165 -2.527 -0.273
C13 -2.517 -1.579 -1.172
O14 -2.046 -0.359 -0.790
H15 0.648 3.048 1.376
H16 2.182 2.195 1.074
H17 0.080 1.901 -0.671
H18 1.726 -0.504 0.311
H19 1.270 -1.399 -1.960
H20 0.246 0.058 -2.333
H21 2.213 1.560 -1.940
H22 3.252 0.116 -1.558
H23 -1.501 1.445 1.070
H24 -0.990 -2.270 1.642
H25 -2.411 -3.573 -0.321
H26 -3.082 -1.598 -2.084

Bonds of each atom but hydrogen, with their lengths:
O1: C2 1.196
C2: O1 1.196, O3 1.353, C9 1.523
O3: C2 1.353, C4 1.439
C4: O3 1.439, C5 1.527, H15 1.090, H16 1.086
C5: C4 1.527, C6 1.505, C9 1.540, H17 1.090
C6: C5 1.505, C7 1.498, C8 1.502, H18 1.083
C7: C6 1.498, C8 1.506, H19 1.078, H20 1.081
C8: C6 1.502, C7 1.506, H21 1.080, H22 1.078
C9: C2 1.523, C5 1.540, C10 1.480, H23 1.096
C10: C9 1.480, C11 1.356, O14 1.366
C11: C10 1.356, C12 1.433, H24 1.075
C12: C11 1.433, C13 1.353, H25 1.076
C13: C12 1.353, O14 1.362, H26 1.073
O14: C10 1.366, C13 1.362

Double bond: O1=C2
Aromatic bonds: C10:C11, C10:O14, C11:C12, C12:C13, C13:O14

SMILES: O=C1OC[C@@H](C2CC2)[C@H]1c1ccco1

---

atom x y z
N1 -1.592 1.215 2.571
C2 -0.457 0.320 2.636
C3 -0.811 -1.136 2.893
O4 -1.913 -1.509 3.203
C5 0.379 0.425 1.379
O6 -0.431 -0.056 0.321
C7 0.107 -0.062 -0.934
C8 1.381 0.404 -1.238
C9 1.827 0.350 -2.559
C10 1.021 -0.162 -3.563
C11 -0.254 -0.627 -3.244
C12 -0.713 -0.579 -1.937
H13 -2.226 1.002 3.331
H14 -2.108 1.011 1.723
H15 0.192 0.619 3.469
H16 0.027 -1.852 2.805
H17 0.660 1.465 1.209
H18 1.284 -0.184 1.467
H19 2.027 0.808 -0.474
H20 2.818 0.714 -2.792
H21 1.377 -0.200 -4.582
H22 -0.894 -1.031 -4.015
H23 -1.697 -0.936 -1.671

Bonds of each atom but hydrogen, with their lengths:
N1: C2 1.447, H13 1.012, H14 1.013
C2: N1 1.447, C3 1.520, C5 1.513, H15 1.097
C3: C2 1.520, O4 1.204, H16 1.106
O4: C3 1.204
C5: C2 1.513, O6 1.417, H17 1.091, H18 1.094
O6: C5 1.417, C7 1.365
C7: O6 1.365, C8 1.390, C12 1.395
C8: C7 1.390, C9 1.395, H19 1.079
C9: C8 1.395, C10 1.386, H20 1.081
C10: C9 1.386, C11 1.394, H21 1.080
C11: C10 1.394, C12 1.386, H22 1.080
C12: C7 1.395, C11 1.386, H23 1.080

Double bond: C3=O4
Aromatic bonds: C7:C8, C7:C12, C8:C9, C9:C10, C10:C11, C11:C12

SMILES: N[C@@H](C=O)COc1ccccc1